## Computed geometry and vibrations (gas phase, Å, at the energy minimum)

### CC(C)(C)/C=C\C=C/Br, C8H13Br

22
CC(C)(C)/C=C\C=C/Br C8H13Br
H -2.164 0.144 2.057
H 0.664 2.591 -0.599
Br 3.068 3.170 -1.871
H 0.261 -0.456 2.336
H 1.798 -0.289 -0.865
H -2.478 -1.461 1.389
H -0.094 -2.057 1.679
H 1.204 -1.082 0.989
H -1.219 -2.290 -0.571
H -1.217 1.738 0.429
C 2.842 1.326 -1.563
C 0.205 -1.041 1.418
C 1.772 0.787 -0.967
H 0.038 -1.330 -1.350
C -0.816 -0.430 0.453
C -0.469 1.011 0.131
H -2.949 -0.020 0.482
H -1.648 -0.853 -1.506
C -2.185 -0.442 1.137
C -0.911 -1.274 -0.822
C 0.624 1.517 -0.467
H 3.674 0.741 -1.919

Frequencies (harmonic, cm-1): 31, 92, 107, 138, 205, 238, 240, 282, 295, 337, 380, 393, 396, 498, 555, 654, 716, 721, 759, 791, 916, 943, 949, 950, 963, 1004, 1052, 1056, 1082, 1198, 1248, 1256, 1267, 1320, 1336, 1402, 1402, 1427, 1449, 1486, 1491, 1491, 1509, 1511, 1523, 1607, 1683, 3027, 3033, 3036, 3104, 3106, 3107, 3112, 3126, 3128, 3140, 3177, 3193, 3235
Zero-point energy: 118.5 kcal/mol
Entropy at 298.15 K (vibrations below 60 cm^-1 counted as 60): 433.4 J/(mol K)
Rotational constants (GHz): 3.411, 0.360, 0.351

### COC(=O)C[C@H](C)[C@H]1CC[C@H](O)CSC1, C11H20O3S

35
COC(=O)C[C@H](C)[C@H]1CC[C@H](O)CSC1 C11H20O3S
H -0.088 -2.523 1.090
H -1.945 0.633 0.903
H 2.192 -0.210 -1.727
O 2.744 -1.681 2.261
C -2.474 1.616 -2.050
O -3.325 2.727 -2.323
H 2.833 -1.620 -0.892
C -1.210 2.073 -1.325
H 2.697 -0.086 -0.042
S -2.576 -0.893 -0.790
H 3.153 0.019 3.382
C 0.805 -1.120 -0.316
C 2.211 -0.733 -0.774
H -0.833 2.934 -1.884
C -1.457 -0.242 0.476
H -2.812 3.392 -2.786
H -4.207 0.380 -1.910
H 2.867 -1.453 4.322
H 4.374 -1.286 3.377
C -0.095 1.023 -1.267
H -0.174 0.391 -2.157
H 0.315 -1.664 -1.130
H -3.750 1.150 -0.393
H -2.174 1.136 -2.989
C 1.423 -1.479 2.115
C -0.060 0.119 -0.025
C -3.359 0.653 -1.282
C 3.316 -1.055 3.415
H 1.546 -2.935 0.572
H -1.403 -0.975 1.276
H -1.470 2.448 -0.332
C 0.892 -2.114 0.859
H 0.864 1.533 -1.340
O 0.767 -0.837 2.897
H 0.414 0.678 0.791

Frequencies (harmonic, cm-1): 18, 35, 50, 96, 104, 110, 159, 188, 198, 224, 238, 241, 257, 270, 300, 308, 349, 367, 385, 420, 446, 467, 478, 547, 585, 627, 697, 762, 788, 800, 817, 847, 867, 903, 914, 941, 956, 982, 1031, 1038, 1046, 1070, 1091, 1101, 1111, 1120, 1142, 1179, 1185, 1216, 1220, 1225, 1237, 1250, 1263, 1280, 1294, 1301, 1310, 1335, 1349, 1356, 1380, 1395, 1398, 1408, 1422, 1441, 1468, 1469, 1479, 1491, 1496, 1498, 1503, 1508, 1508, 1519, 1784, 2996, 3008, 3019, 3023, 3027, 3036, 3050, 3064, 3067, 3075, 3081, 3086, 3106, 3115, 3130, 3132, 3140, 3145, 3179, 3839
Zero-point energy: 191.5 kcal/mol
Entropy at 298.15 K (vibrations below 60 cm^-1 counted as 60): 537.6 J/(mol K)
Rotational constants (GHz): 1.153, 0.251, 0.238

### COC(=O)C[C@H](C)[C@@H]1CC[C@H](O)CSC1, C11H20O3S

35
COC(=O)C[C@H](C)[C@@H]1CC[C@H](O)CSC1 C11H20O3S
C 0.607 0.188 -1.618
H 0.870 -0.853 -1.795
H 2.593 0.115 0.412
O -1.229 -2.752 1.162
H 0.734 1.160 2.056
H 0.028 0.542 -2.472
H 0.296 -0.321 0.419
H -2.560 1.530 -1.188
C 2.182 2.213 0.877
H -2.129 0.425 -2.493
O 0.383 -3.067 -0.366
H -2.082 -0.284 0.480
C 0.748 1.991 1.342
H -2.580 -2.186 -0.926
H -1.277 1.844 0.714
C -1.616 -0.308 -0.509
O 2.322 3.471 0.241
C 2.755 1.106 -0.010
S 2.128 1.171 -1.705
C -0.689 -2.607 -0.060
C -2.500 0.480 -1.470
C -0.293 1.717 0.257
H 3.829 1.258 -0.109
H -0.225 2.468 -0.534
H 2.038 3.345 -0.673
H -0.248 -4.501 1.699
C -0.425 -3.499 2.081
H -3.512 0.075 -1.468
H 0.531 -3.004 2.234
H 0.466 2.889 1.894
H -0.992 -3.534 3.004
H -1.188 -1.866 -1.966
C -1.569 -1.778 -0.951
C -0.209 0.300 -0.328
H 2.811 2.271 1.768

Frequencies (harmonic, cm-1): 24, 43, 45, 87, 107, 122, 148, 163, 176, 216, 226, 239, 256, 296, 304, 323, 342, 418, 423, 437, 456, 467, 488, 540, 650, 655, 718, 758, 773, 792, 819, 857, 859, 891, 898, 940, 947, 971, 992, 1027, 1050, 1073, 1091, 1102, 1125, 1136, 1166, 1186, 1186, 1205, 1213, 1219, 1223, 1264, 1289, 1294, 1305, 1315, 1333, 1344, 1360, 1373, 1388, 1399, 1406, 1408, 1422, 1434, 1457, 1477, 1481, 1483, 1489, 1493, 1496, 1507, 1508, 1512, 1790, 3007, 3016, 3032, 3037, 3040, 3046, 3055, 3064, 3065, 3065, 3074, 3080, 3107, 3113, 3118, 3123, 3127, 3146, 3180, 3721
Zero-point energy: 191.7 kcal/mol
Entropy at 298.15 K (vibrations below 60 cm^-1 counted as 60): 537.0 J/(mol K)
Rotational constants (GHz): 0.786, 0.318, 0.300

### CC(=O)O[C@H](C)S, C4H8O2S

15
CC(=O)O[C@H](C)S C4H8O2S
H -1.193 -0.612 1.057
C 1.202 -0.445 0.324
H -2.208 -0.682 -1.238
O 1.165 -0.619 1.515
O 0.137 -0.046 -0.401
H -3.139 0.380 -0.166
S -1.008 1.758 1.249
H 3.208 -1.068 0.032
C 2.407 -0.620 -0.547
H -2.031 1.073 -1.362
H 2.163 -1.239 -1.406
C -1.067 0.195 0.340
H -0.168 1.324 2.194
C -2.186 0.246 -0.671
H 2.719 0.354 -0.918

Frequencies (harmonic, cm-1): 56, 101, 107, 192, 231, 279, 318, 370, 408, 471, 605, 653, 713, 861, 880, 961, 1019, 1050, 1073, 1122, 1175, 1279, 1300, 1367, 1412, 1423, 1480, 1488, 1494, 1504, 1795, 2714, 3056, 3067, 3117, 3141, 3143, 3150, 3182
Zero-point energy: 74.0 kcal/mol
Entropy at 298.15 K (vibrations below 60 cm^-1 counted as 60): 383.0 J/(mol K)
Rotational constants (GHz): 3.559, 1.463, 1.191

### O=C(/C=C/c1cccs1)OCC(F)F, C9H8F2O2S

22
O=C(/C=C/c1cccs1)OCC(F)F C9H8F2O2S
H -1.395 -0.738 -0.769
C 0.428 -0.007 -0.082
H 1.299 -5.459 0.785
H 1.406 -0.173 0.346
C -0.595 -4.705 -0.044
H 1.747 4.102 -0.291
H -1.142 -5.625 -0.170
C -0.208 -2.409 -0.113
S 1.261 -3.039 0.533
C 0.676 -4.645 0.456
C 0.783 3.603 -0.329
F 0.470 4.198 1.921
O 1.035 2.233 -0.034
H -1.098 3.745 0.783
C -1.101 -3.423 -0.371
C -0.126 4.226 0.703
F -0.304 5.528 0.365
O -0.996 1.742 -0.873
C 0.046 1.379 -0.383
H -2.083 -3.239 -0.779
C -0.434 -1.002 -0.343
H 0.330 3.708 -1.311

Frequencies (harmonic, cm-1): 30, 33, 49, 68, 95, 106, 148, 205, 260, 266, 315, 336, 425, 480, 496, 517, 578, 582, 620, 703, 719, 736, 742, 773, 845, 874, 876, 913, 923, 961, 1003, 1066, 1079, 1101, 1123, 1148, 1161, 1200, 1231, 1264, 1308, 1314, 1334, 1365, 1401, 1411, 1457, 1468, 1481, 1561, 1681, 1774, 3097, 3134, 3167, 3168, 3199, 3213, 3230, 3255
Zero-point energy: 98.7 kcal/mol
Entropy at 298.15 K (vibrations below 60 cm^-1 counted as 60): 490.0 J/(mol K)
Rotational constants (GHz): 2.132, 0.191, 0.183